# Conformers, calculated (gas phase, atoms numbered as in the SMILES, hydrogens last, machine-learned potential, ±0.4 kJ/mol)

## c1ccc(O[P@H]Cc2cccs2)cc1

conformer,shape,energy above the lowest (kJ/mol)
1,C3-C4-O5-P6 -149°; C4-O5-P6-C7 -115°; O5-P6-C7-C8 72°; P6-C7-C8-C9 -95°,0.00
2,C3-C4-O5-P6 3°; C4-O5-P6-C7 -83°; O5-P6-C7-C8 -43°; P6-C7-C8-C9 84°,4.59
3,C3-C4-O5-P6 156°; C4-O5-P6-C7 -126°; O5-P6-C7-C8 76°; P6-C7-C8-C9 94°,5.89
4,C3-C4-O5-P6 -28°; C4-O5-P6-C7 -168°; O5-P6-C7-C8 -164°; P6-C7-C8-C9 92°,6.17

## CN[C@H]([P@](CF)n1nnnc1C)S(N)(=O)=O

conformer,shape,energy above the lowest (kJ/mol)
1,C1-N2-C3-P4 -150°; N2-C3-P4-C5 153°; C3-P4-C5-F6 -172°; C3-P4-N7-N8 49°; N2-C3-S13-N14 51°,0.00
2,C1-N2-C3-P4 -162°; N2-C3-P4-C5 55°; C3-P4-C5-F6 76°; C3-P4-N7-N8 68°; N2-C3-S13-N14 -167°,1.01
3,C1-N2-C3-P4 -142°; N2-C3-P4-C5 160°; C3-P4-C5-F6 -166°; C3-P4-N7-N8 49°; N2-C3-S13-N14 -71°,1.66
4,C1-N2-C3-P4 -144°; N2-C3-P4-C5 157°; C3-P4-C5-F6 -25°; C3-P4-N7-N8 50°; N2-C3-S13-N14 -85°,1.79
5,C1-N2-C3-P4 72°; N2-C3-P4-C5 177°; C3-P4-C5-F6 -169°; C3-P4-N7-N8 52°; N2-C3-S13-N14 -154°,6.61